# Reaction enthalpies from bond strengths (calculated, gas phase, 298.15 K, bond dissociation enthalpies in kJ/mol, ±3 kJ/mol)

FC(F)(F)COC(=S)Cc1ccc(Cl)cc1 + [H][H] → Cc1ccc(Cl)cc1 + FC(F)(F)COC=S: ΔH -16 kJ/mol
  broken: C-C in FC(F)(F)COC(=S)Cc1ccc(Cl)cc1 331, H-H in [H][H] 435
  formed: C-H in Cc1ccc(Cl)cc1 374, C-H in FC(F)(F)COC=S 408